# Conformers, computed (isolated molecules, atoms numbered as in the SMILES, hydrogens last, from a machine-learned potential, ±0.1 kcal/mol)

## C=C[C@H](CO)C[C@@H](C=C)P(C)C

conformer: shape, energy above the lowest (kcal/mol)
1: C1-C2-C3-C4 -107°; C2-C3-C4-O5 63°; C3-C4-O5-H19 -49°; C2-C3-C6-C7 -59°; C3-C6-C7-C8 171°, 0.00
2: C1-C2-C3-C4 -9°; C2-C3-C4-O5 -70°; C3-C4-O5-H19 55°; C2-C3-C6-C7 -178°; C3-C6-C7-C8 57°, 0.52
3: C1-C2-C3-C4 -98°; C2-C3-C4-O5 61°; C3-C4-O5-H19 -51°; C2-C3-C6-C7 -66°; C3-C6-C7-C8 81°, 1.33
4: C1-C2-C3-C4 26°; C2-C3-C4-O5 60°; C3-C4-O5-H19 -52°; C2-C3-C6-C7 -66°; C3-C6-C7-C8 75°, 2.67

## C=C[C@H](COC)C[C@H](C=C)B(O)O

1: C1-C2-C3-C4 -120°; C2-C3-C4-O5 176°; C3-C4-O5-C6 -180°; C2-C3-C7-C8 -66°; C3-C7-C8-C9 -64°, 0.00
2: C1-C2-C3-C4 -117°; C2-C3-C4-O5 175°; C3-C4-O5-C6 -180°; C2-C3-C7-C8 -68°; C3-C7-C8-C9 -66°, 0.68
3: C1-C2-C3-C4 -120°; C2-C3-C4-O5 147°; C3-C4-O5-C6 -86°; C2-C3-C7-C8 178°; C3-C7-C8-C9 -175°; hydrogen bond O12-H···O5 1.83 Å, 3.38
4: C1-C2-C3-C4 -122°; C2-C3-C4-O5 -68°; C3-C4-O5-C6 179°; C2-C3-C7-C8 178°; C3-C7-C8-C9 176°, 5.38

## C=C[C@H](COC)C[C@@H](C=C)B(O)O

1: C1-C2-C3-C4 131°; C2-C3-C4-O5 167°; C3-C4-O5-C6 177°; C2-C3-C7-C8 -92°; C3-C7-C8-C9 170°; hydrogen bond O13-H···O5 1.94 Å, 0.00
2: C1-C2-C3-C4 -114°; C2-C3-C4-O5 -54°; C3-C4-O5-C6 178°; C2-C3-C7-C8 79°; C3-C7-C8-C9 173°; hydrogen bond O13-H···O5 1.82 Å, 3.13
3: C1-C2-C3-C4 -121°; C2-C3-C4-O5 -63°; C3-C4-O5-C6 179°; C2-C3-C7-C8 -64°; C3-C7-C8-C9 -58°, 5.39
4: C1-C2-C3-C4 -126°; C2-C3-C4-O5 -63°; C3-C4-O5-C6 180°; C2-C3-C7-C8 42°; C3-C7-C8-C9 167°, 6.82

## C=C[C@H](COC)C[C@H](C=C)C(F)F

1: C1-C2-C3-C4 -117°; C2-C3-C4-O5 177°; C3-C4-O5-C6 180°; C2-C3-C7-C8 -65°; C3-C7-C8-C9 -66°, 0.00
2: C1-C2-C3-C4 -126°; C2-C3-C4-O5 51°; C3-C4-O5-C6 67°; C2-C3-C7-C8 -66°; C3-C7-C8-C9 -66°, 1.88
3: C1-C2-C3-C4 13°; C2-C3-C4-O5 172°; C3-C4-O5-C6 179°; C2-C3-C7-C8 -60°; C3-C7-C8-C9 -57°, 2.06
4: C1-C2-C3-C4 -123°; C2-C3-C4-O5 -69°; C3-C4-O5-C6 178°; C2-C3-C7-C8 174°; C3-C7-C8-C9 -172°, 2.41
5: C1-C2-C3-C4 -127°; C2-C3-C4-O5 51°; C3-C4-O5-C6 66°; C2-C3-C7-C8 -67°; C3-C7-C8-C9 -70°, 2.58

## C=C[C@H](COC)C[C@@H](C=C)C1CCC1

1: C1-C2-C3-C4 -122°; C2-C3-C4-O5 -70°; C3-C4-O5-C6 178°; C2-C3-C7-C8 178°; C3-C7-C8-C9 61°, 0.00
2: C1-C2-C3-C4 -121°; C2-C3-C4-O5 -69°; C3-C4-O5-C6 179°; C2-C3-C7-C8 179°; C3-C7-C8-C9 58°, 0.29
3: C1-C2-C3-C4 -122°; C2-C3-C4-O5 -69°; C3-C4-O5-C6 178°; C2-C3-C7-C8 176°; C3-C7-C8-C9 64°, 0.47
4: C1-C2-C3-C4 -103°; C2-C3-C4-O5 175°; C3-C4-O5-C6 179°; C2-C3-C7-C8 -67°; C3-C7-C8-C9 79°, 1.28
5: C1-C2-C3-C4 112°; C2-C3-C4-O5 172°; C3-C4-O5-C6 -180°; C2-C3-C7-C8 -150°; C3-C7-C8-C9 72°, 1.63

## C=C[C@H](COC)C[C@H](C=C)[C@H]1CO1

1: C1-C2-C3-C4 -116°; C2-C3-C4-O5 177°; C3-C4-O5-C6 -80°; C2-C3-C7-C8 -68°; C3-C7-C8-C9 -69°, 0.00
2: C1-C2-C3-C4 12°; C2-C3-C4-O5 -75°; C3-C4-O5-C6 -180°; C2-C3-C7-C8 -175°; C3-C7-C8-C9 -178°, 0.26
3: C1-C2-C3-C4 -117°; C2-C3-C4-O5 65°; C3-C4-O5-C6 180°; C2-C3-C7-C8 -57°; C3-C7-C8-C9 -61°, 0.42
4: C1-C2-C3-C4 8°; C2-C3-C4-O5 66°; C3-C4-O5-C6 180°; C2-C3-C7-C8 -58°; C3-C7-C8-C9 -59°, 1.15
5: C1-C2-C3-C4 -118°; C2-C3-C4-O5 -60°; C3-C4-O5-C6 -178°; C2-C3-C7-C8 -170°; C3-C7-C8-C9 -89°, 1.20